# Computed molecules in contact (gas phase, best geometry found, against the relaxed molecules far apart, ±0.1 kcal/mol)

pair,binding energy (kcal/mol),closest contact
[H][H] with C1=CCC=C1,1.0,H···H 2.61 Å
C[P@@H]N with Clc1ccccc1,4.0,H···C 2.66 Å
FC(F)[C@@H]1CN1 with CC=O,6.3,H···O 2.18 Å
[F-] with NO,27.4,F···H 1.31 Å

13
[H][H] and C1=CCC=C1, binding energy 1.0 kcal/mol
H 2.074 -1.996 -0.609
H 1.414 -1.672 -0.717
C -0.360 0.840 -1.081
C 0.484 1.186 -0.091
C 0.191 0.358 1.123
C -0.944 -0.511 0.674
C -1.252 -0.219 -0.604
H -0.386 1.265 -2.073
H 1.259 1.935 -0.139
H -0.086 0.978 1.981
H 1.058 -0.232 1.431
H -1.424 -1.249 1.298
H -2.027 -0.682 -1.193

21
C[P@@H]N and Clc1ccccc1, binding energy 4.0 kcal/mol
C -0.926 0.530 -2.391
P 0.874 0.264 -2.661
N 1.636 1.101 -1.392
H -1.486 -0.177 -3.005
H -1.190 1.539 -2.706
H -1.213 0.394 -1.349
H 0.914 -1.028 -2.090
H 1.199 1.111 -0.481
H 1.982 2.012 -1.645
Cl -1.189 -2.712 -0.323
C -0.599 -1.452 0.705
C 0.766 -1.345 0.936
C 1.232 -0.321 1.754
C 0.344 0.583 2.327
C -1.021 0.462 2.083
C -1.501 -0.559 1.271
H 1.446 -2.045 0.477
H 2.294 -0.230 1.935
H 0.712 1.377 2.960
H -1.716 1.161 2.525
H -2.557 -0.664 1.071

18
FC(F)[C@@H]1CN1 and CC=O, binding energy 6.3 kcal/mol
F -0.088 3.165 -0.759
C 0.393 2.063 -0.125
F 1.281 1.481 -0.982
C -0.709 1.114 0.186
C -1.459 1.249 1.450
N -0.422 0.223 1.309
H 0.938 2.376 0.764
H -1.222 0.714 -0.679
H -2.495 0.943 1.442
H -1.215 2.050 2.132
H -0.836 -0.682 1.108
C 1.416 -1.898 -0.630
C 0.068 -2.360 -1.079
O -0.961 -2.183 -0.466
H 1.806 -1.188 -1.360
H 2.098 -2.750 -0.612
H 1.367 -1.425 0.346
H 0.039 -2.892 -2.045